Conformers of C(=C/C1CCC1)/c1cc2ccnnc2c2c1CCC2 (calculated, isolated molecules, atoms numbered as in the SMILES, hydrogens last, machine-learned potential, ±0.4 kJ/mol):

{"conformer": "1", "shape": "C1-C2-C3-C4 36°; C2-C1-C7-C8 43°", "energy_above_the_lowest_kj_per_mol": 0.0}
{"conformer": "2", "shape": "C1-C2-C3-C4 131°; C2-C1-C7-C8 122°", "energy_above_the_lowest_kj_per_mol": 0.1}
{"conformer": "3", "shape": "C1-C2-C3-C4 123°; C2-C1-C7-C8 -117°", "energy_above_the_lowest_kj_per_mol": 0.2}